Calculated conformers (gas phase, atoms numbered as in the SMILES, hydrogens last, ±0.4 kJ/mol):

CCc1nc(OC(C)=O)c[nH]1

{"conformer": "1", "shape": "C1-C2-C3-N4 -59°; N4-C5-O6-C7 -179°; C5-O6-C7-C8 -179°", "relative_energy_kj_per_mol": 0.0}
{"conformer": "2", "shape": "C1-C2-C3-N4 87°; N4-C5-O6-C7 179°; C5-O6-C7-C8 -178°", "relative_energy_kj_per_mol": 0.4}
{"conformer": "3", "shape": "C1-C2-C3-N4 51°; N4-C5-O6-C7 83°; C5-O6-C7-C8 -173°", "relative_energy_kj_per_mol": 6.8}
{"conformer": "4", "shape": "C1-C2-C3-N4 -3°; N4-C5-O6-C7 -81°; C5-O6-C7-C8 174°", "relative_energy_kj_per_mol": 7.0}
{"conformer": "5", "shape": "C1-C2-C3-N4 64°; N4-C5-O6-C7 83°; C5-O6-C7-C8 -173°", "relative_energy_kj_per_mol": 7.0}

C=CCC[C@@H](C)[N+](=O)[O-]

{"conformer": "1", "shape": "C1-C2-C3-C4 113°; C2-C3-C4-C5 -65°; C3-C4-C5-C6 -179°; C4-C5-N7-O8 124°", "relative_energy_kj_per_mol": 0.0}
{"conformer": "2", "shape": "C1-C2-C3-C4 117°; C2-C3-C4-C5 179°; C3-C4-C5-C6 -179°; C4-C5-N7-O8 120°", "relative_energy_kj_per_mol": 2.4}
{"conformer": "3", "shape": "C1-C2-C3-C4 -119°; C2-C3-C4-C5 -177°; C3-C4-C5-C6 -179°; C4-C5-N7-O8 119°", "relative_energy_kj_per_mol": 2.7}
{"conformer": "4", "shape": "C1-C2-C3-C4 0°; C2-C3-C4-C5 -178°; C3-C4-C5-C6 -179°; C4-C5-N7-O8 119°", "relative_energy_kj_per_mol": 3.5}
{"conformer": "5", "shape": "C1-C2-C3-C4 -122°; C2-C3-C4-C5 59°; C3-C4-C5-C6 62°; C4-C5-N7-O8 95°", "relative_energy_kj_per_mol": 4.2}